Computed conformers of C#Cc1ccc(C(C)C)[nH]1 (gas phase, atoms numbered as in the SMILES, hydrogens last, ±0.1 kcal/mol):

conformer  shape             relative energy (kcal/mol)
1          C5-C6-C7-C8 119°  0.00
2          C5-C6-C7-C8 62°   0.46